## Calculated electron affinities of radicals (isolated molecules, 298.15 K, from a machine-learned potential, ±0.5 kcal/mol)

radical: anion, electron affinity (kcal/mol)
- N#C[C](CCN)CCO: N#C[C-](CCN)CCO, 34.7
- N#CC(CCN)CC[O]: N#CC(CCN)CC[O-], 59.9
- [C]#CC(N)C(=O)OCO: [C-]#CC(N)C(=O)OCO, 79.8
- C#C[C](N)C(=O)OCO: C#C[C-](N)C(=O)OCO, 39.3
- C#CC([NH])C(=O)OCO: C#CC([NH-])C(=O)OCO, 40.9